Bond strengths (computed, isolated molecules, 298.15 K, ±2 kJ/mol)

CC(=O)NC(N)C(=O)NCO:

bond  radicals formed                bond dissociation enthalpy (kJ/mol)
N-H   CC(=O)NC(N)C(=O)[N]CO + [H]    472
N-H   CC(=O)[N]C(N)C(=O)NCO + [H]    460
O-H   CC(=O)NC(N)C(=O)NC[O] + [H]    451
C-N   CC(=O)NC(N)[C]=O + [NH]CO      438
N-H   CC(=O)NC([NH])C(=O)NCO + [H]   433
C-N   CC(=O)NC(N)C([NH])=O + [CH2]O  427
C-N   C[C]=O + [NH]C(N)C(=O)NCO      412
C-H   [CH2]C(=O)NC(N)C(=O)NCO + [H]  411
C-H   CC(=O)NC(N)C(=O)N[CH]O + [H]   387
C-O   [CH2]NC(=O)C(N)NC(C)=O + [OH]  385
C-C   [CH3] + NC(N[C]=O)C(=O)NCO     374
C-N   CC([NH])=O + N[CH]C(=O)NCO     368
C-C   CC(=O)N[CH]N + O=[C]NCO        366
C-H   CC(=O)N[C](N)C(=O)NCO + [H]    347
C-N   CC(=O)N[CH]C(=O)NCO + [NH2]    323

CC(=O)NC(N)C(=O)NCS(C)(=O)=O:

bond  radicals formed                         bond dissociation enthalpy (kJ/mol)
N-H   CC(=O)NC(N)C(=O)[N]CS(C)(=O)=O + [H]    469
N-H   CC(=O)[N]C(N)C(=O)NCS(C)(=O)=O + [H]    453
C-N   CC(=O)NC(N)[C]=O + CS(=O)(=O)C[NH]      438
C-H   [CH2]S(=O)(=O)CNC(=O)C(N)NC(C)=O + [H]  436
N-H   CC(=O)NC([NH])C(=O)NCS(C)(=O)=O + [H]   435
C-N   CC(=O)NC(N)C([NH])=O + [CH2]S(C)(=O)=O  431
C-H   [CH2]C(=O)NC(N)C(=O)NCS(C)(=O)=O + [H]  413
C-N   C[C]=O + CS(=O)(=O)CNC(=O)C([NH])N      410
C-H   CC(=O)NC(N)C(=O)N[CH]S(C)(=O)=O + [H]   393
C-C   [CH3] + CS(=O)(=O)CNC(=O)C(N)N[C]=O     375
C-C   CC(=O)N[CH]N + CS(=O)(=O)CN[C]=O        367
C-N   CC([NH])=O + CS(=O)(=O)CNC(=O)[CH]N     366
C-H   CC(=O)N[C](N)C(=O)NCS(C)(=O)=O + [H]    342
C-N   CC(=O)N[CH]C(=O)NCS(C)(=O)=O + [NH2]    322
C-S   CC(=O)NC(N)C(=O)NC[S](=O)=O + [CH3]     300
C-S   [CH2]NC(=O)C(N)NC(C)=O + C[S](=O)=O     271

CC(=O)NC(N)C(=O)NC[N+](=O)[O-]:

bond  radicals formed                           bond dissociation enthalpy (kJ/mol)
N-H   CC(=O)NC(N)C(=O)[N]C[N+](=O)[O-] + [H]    478
N-H   CC(=O)[N]C(N)C(=O)NC[N+](=O)[O-] + [H]    461
N-H   CC(=O)NC([NH])C(=O)NC[N+](=O)[O-] + [H]   437
C-N   CC(=O)NC(N)[C]=O + [NH]C[N+](=O)[O-]      433
C-N   CC(=O)NC(N)C([NH])=O + [CH2][N+](=O)[O-]  424
C-N   C[C]=O + [NH]C(N)C(=O)NC[N+](=O)[O-]      414
C-H   [CH2]C(=O)NC(N)C(=O)NC[N+](=O)[O-] + [H]  412
C-C   [CH3] + NC(N[C]=O)C(=O)NC[N+](=O)[O-]     376
C-H   CC(=O)NC(N)C(=O)N[CH][N+](=O)[O-] + [H]   376
C-C   CC(=O)N[CH]N + O=[C]NC[N+](=O)[O-]        374
C-N   CC([NH])=O + N[CH]C(=O)NC[N+](=O)[O-]     351
C-H   CC(=O)N[C](N)C(=O)NC[N+](=O)[O-] + [H]    345
C-N   CC(=O)N[CH]C(=O)NC[N+](=O)[O-] + [NH2]    325
C-N   [CH2]NC(=O)C(N)NC(C)=O + O=[N+][O-]       230